**Bonds broken and formed, calculated (gas phase, 298.15 K, bond dissociation enthalpies in kcal/mol, ±0.5 kcal/mol)**

CC(C)c1ccc(C#N)[nH]1 + ClCl (chlorine) → N#Cc1ccc(Cl)[nH]1 + CC(C)Cl
Broken: C-C in CC(C)c1ccc(C#N)[nH]1 109.7, Cl-Cl in ClCl (chlorine) 57.8
Formed: C-Cl in N#Cc1ccc(Cl)[nH]1 101.1, C-Cl in CC(C)Cl 85.3
ΔH = 167.5 - 186.4 = -18.9 kcal/mol

CC(C)c1ccc(C(C)C)[nH]1 + Cl (hydrogen chloride) → CC(C)c1cc(Cl)c(C(C)C)[nH]1 + [H][H] (hydrogen)
Broken: C-H in CC(C)c1ccc(C(C)C)[nH]1 118.9, Cl-H in Cl (hydrogen chloride) 103.0
Formed: C-Cl in CC(C)c1cc(Cl)c(C(C)C)[nH]1 102.1, H-H in [H][H] (hydrogen) 104.1
ΔH = 221.9 - 206.2 = 15.7 kcal/mol